## Geometry and vibrations (computed, isolated molecules, Å, at the energy minimum)

### CO/C(CC#N)=N/Cc1ccc(C#N)cc1, C12H11N3O

27
CO/C(CC#N)=N/Cc1ccc(C#N)cc1 C12H11N3O
C -0.937 -0.882 -1.578
N -5.379 -2.596 -0.772
H -0.309 -1.881 1.594
C -2.269 -1.264 -1.679
C -2.895 -1.875 -0.594
C -0.860 -1.717 0.678
C 1.222 -0.694 -0.287
H -0.459 -0.389 -2.413
H 1.573 -0.347 -1.263
C 1.283 2.130 -1.772
C 2.348 1.985 -0.781
C -4.269 -2.273 -0.692
H 1.612 2.850 3.413
C 1.472 1.979 2.784
H 2.796 2.957 -0.594
C -0.223 -1.109 -0.405
N 0.441 2.215 -2.559
C -2.187 -2.101 0.590
H 0.422 1.701 2.731
C 1.832 1.429 0.535
O 1.947 2.365 1.492
H 2.042 1.133 3.159
N 1.367 0.282 0.781
H 1.822 -1.565 -0.014
H 3.114 1.327 -1.191
H -2.825 -1.085 -2.588
H -2.681 -2.576 1.425

Frequencies (harmonic, cm-1): 17, 36, 49, 57, 99, 115, 145, 189, 202, 221, 237, 270, 344, 352, 355, 406, 419, 438, 468, 509, 549, 564, 590, 655, 705, 722, 757, 832, 846, 855, 876, 917, 958, 976, 991, 1006, 1042, 1058, 1098, 1132, 1186, 1199, 1212, 1219, 1227, 1238, 1246, 1296, 1320, 1342, 1361, 1388, 1446, 1471, 1480, 1492, 1507, 1509, 1548, 1616, 1661, 1744, 2280, 2301, 3028, 3062, 3072, 3080, 3142, 3144, 3179, 3190, 3194, 3210, 3212
Zero-point energy: 131.3 kcal/mol
Entropy at 298.15 K (vibrations below 60 cm^-1 counted as 60): 519.2 J/(mol K)
Rotational constants (GHz): 0.985, 0.271, 0.237

### CC(=O)[C@H]1SCC[C@@H]2CN[C@H]21, C8H13NOS

24
CC(=O)[C@H]1SCC[C@@H]2CN[C@H]21 C8H13NOS
H 1.838 -0.374 -0.267
C 0.621 -0.568 2.109
H 0.912 -1.724 -1.968
C 0.241 -2.276 -0.029
H -0.551 -3.019 0.000
C 0.407 1.154 -0.611
H -0.742 1.099 2.305
C 0.752 -0.314 -0.408
H -1.002 -0.720 0.735
H -0.876 2.019 -2.944
H -1.178 0.292 -2.747
H 1.005 1.593 -1.412
H 1.209 -2.747 0.167
C -1.442 1.282 -2.373
H 1.696 -0.755 2.153
S 0.990 1.982 0.904
C 0.332 0.932 2.244
N 0.255 -1.421 -1.260
H 0.799 1.349 3.135
C 0.058 -0.977 0.774
H 0.148 -1.092 2.942
H -2.508 1.453 -2.492
O -1.893 1.487 -0.041
C -1.071 1.347 -0.918

Frequencies (harmonic, cm-1): 57, 112, 137, 145, 206, 213, 283, 290, 336, 350, 392, 448, 500, 567, 638, 660, 702, 760, 800, 815, 878, 926, 947, 978, 983, 989, 1020, 1037, 1042, 1098, 1111, 1140, 1170, 1183, 1194, 1211, 1241, 1260, 1288, 1313, 1326, 1330, 1349, 1372, 1386, 1410, 1440, 1474, 1475, 1487, 1494, 1521, 1772, 2994, 3020, 3034, 3039, 3061, 3064, 3067, 3087, 3114, 3115, 3125, 3162, 3508
Zero-point energy: 128.2 kcal/mol
Entropy at 298.15 K (vibrations below 60 cm^-1 counted as 60): 421.2 J/(mol K)
Rotational constants (GHz): 1.147, 1.071, 0.707

### CC(=O)N[C@H](CS)N=O, C4H8N2O2S

17
CC(=O)N[C@H](CS)N=O C4H8N2O2S
H 0.732 -0.382 1.157
H 0.802 1.367 -1.144
C -0.881 0.876 0.832
H 0.515 -0.360 -2.833
N 0.274 0.236 0.510
H -0.654 0.164 2.872
C 0.809 0.328 -0.807
H 1.229 -2.572 -1.774
C 0.064 -0.504 -1.855
O -1.470 1.572 0.022
H -0.961 -0.140 -1.886
H -2.284 0.048 2.186
H -1.653 1.620 2.660
O 2.665 -0.550 0.158
N 2.233 -0.095 -0.872
C -1.384 0.657 2.234
S -0.035 -2.266 -1.459

Frequencies (harmonic, cm-1): 35, 48, 71, 94, 140, 171, 222, 248, 283, 359, 427, 434, 576, 606, 656, 676, 747, 791, 858, 950, 996, 1018, 1041, 1062, 1181, 1213, 1252, 1266, 1318, 1371, 1409, 1459, 1480, 1493, 1539, 1595, 1742, 2702, 3060, 3062, 3087, 3142, 3148, 3157, 3642
Zero-point energy: 79.8 kcal/mol
Entropy at 298.15 K (vibrations below 60 cm^-1 counted as 60): 433.5 J/(mol K)
Rotational constants (GHz): 1.770, 0.969, 0.800

### CC(=O)Oc1cc(CF)on1, C6H6FNO3

17
CC(=O)Oc1cc(CF)on1 C6H6FNO3
C -1.615 0.832 -1.241
C 0.699 -0.612 0.053
H -3.092 2.347 -1.057
O -0.921 1.314 -0.160
C -0.085 0.478 0.513
H -3.036 1.531 -2.644
H 2.238 -2.449 2.431
H -1.795 2.723 -2.181
C -2.447 1.927 -1.826
O 1.029 -0.188 2.205
H 2.314 -2.808 0.685
O -1.538 -0.297 -1.628
C 1.374 -0.976 1.169
C 2.384 -2.027 1.438
F 3.660 -1.491 1.387
H 0.733 -1.047 -0.925
N 0.097 0.742 1.780

Frequencies (harmonic, cm-1): 29, 46, 72, 92, 116, 158, 275, 306, 357, 433, 444, 583, 592, 648, 694, 754, 786, 830, 926, 956, 999, 1022, 1031, 1060, 1072, 1076, 1161, 1249, 1257, 1337, 1410, 1412, 1472, 1480, 1486, 1505, 1529, 1665, 1835, 3069, 3082, 3142, 3145, 3188, 3313
Zero-point energy: 75.9 kcal/mol
Entropy at 298.15 K (vibrations below 60 cm^-1 counted as 60): 430.3 J/(mol K)
Rotational constants (GHz): 3.184, 0.534, 0.483

### S[C@H](C[C@H]1CCC[C@@H]2CCS[C@@H]21)CN1CCC[C@@H]2C[C@@H]21, C17H29NS2

49
S[C@H](C[C@H]1CCC[C@@H]2CCS[C@@H]21)CN1CCC[C@@H]2C[C@@H]21 C17H29NS2
N 1.018 2.358 0.395
H 0.452 0.747 -0.771
H 1.272 -3.109 -0.631
C 0.656 -2.322 -1.081
H 3.037 1.016 0.421
H -0.612 -2.064 -2.797
H 2.756 5.636 0.728
H 0.835 2.771 -1.621
H -1.446 -4.413 -2.862
H -4.613 -3.390 0.086
H 0.891 -2.072 1.676
C 0.257 -1.296 1.233
S 2.777 -0.280 0.643
C -0.926 -4.038 -1.978
H 1.336 -1.510 -1.334
C -3.952 -2.550 -0.122
C -1.334 -2.977 0.309
H 3.149 3.947 0.451
H -0.804 -3.696 0.939
H -3.695 -3.306 -2.139
H 0.718 -3.172 -3.062
H -0.686 1.110 0.538
C 1.049 0.015 1.159
C 2.325 4.641 0.616
H -0.297 -4.856 -1.615
H 1.699 3.018 3.704
C 0.791 2.964 1.678
S -2.774 -2.370 1.264
H -2.390 -4.627 -0.529
C 0.616 3.269 -0.676
H 1.928 4.792 -1.506
C 0.385 1.058 0.273
C -0.027 -2.861 -2.330
H -4.548 -1.645 -0.199
H -2.734 -1.875 -1.769
C 1.937 3.025 2.651
C -3.108 -2.815 -1.361
H 1.057 5.039 2.387
C -0.368 -1.838 -0.054
H -0.964 -1.044 -0.514
H 1.101 0.415 2.172
H 0.658 5.427 -0.482
H -0.222 2.896 2.074
H -0.470 3.445 -0.650
C 1.557 4.242 1.854
H 2.841 2.503 2.372
C 1.375 4.611 -0.584
C -1.950 -3.695 -0.899
H -0.556 -1.121 1.942

Frequencies (harmonic, cm-1): 19, 35, 39, 60, 84, 92, 97, 118, 124, 148, 180, 198, 234, 259, 287, 295, 321, 332, 339, 357, 368, 391, 427, 442, 468, 507, 509, 516, 529, 576, 630, 657, 687, 705, 760, 763, 796, 803, 823, 836, 848, 864, 870, 893, 900, 918, 930, 938, 950, 972, 980, 987, 1001, 1006, 1018, 1023, 1041, 1060, 1079, 1079, 1085, 1098, 1102, 1108, 1125, 1131, 1144, 1148, 1162, 1178, 1181, 1192, 1214, 1221, 1222, 1243, 1246, 1257, 1261, 1275, 1282, 1294, 1305, 1316, 1322, 1327, 1337, 1338, 1351, 1358, 1367, 1373, 1377, 1382, 1385, 1391, 1393, 1406, 1409, 1419, 1437, 1480, 1486, 1487, 1490, 1491, 1495, 1496, 1503, 1504, 1505, 1526, 2685, 2913, 2941, 3004, 3012, 3014, 3022, 3026, 3028, 3046, 3046, 3048, 3056, 3057, 3063, 3063, 3064, 3066, 3067, 3078, 3078, 3091, 3095, 3101, 3104, 3125, 3139, 3169, 3234
Zero-point energy: 274.8 kcal/mol
Entropy at 298.15 K (vibrations below 60 cm^-1 counted as 60): 607.6 J/(mol K)
Rotational constants (GHz): 0.531, 0.138, 0.131

### C=C[C@H](N/C=C/CCO)B(O)O, C7H14BNO3

26
C=C[C@H](N/C=C/CCO)B(O)O C7H14BNO3
H 2.113 -0.565 0.062
C 1.710 0.900 -1.404
O 3.930 1.769 0.345
H 3.993 1.580 -0.595
C 1.721 0.466 0.032
H 2.351 0.649 -3.398
C 2.352 0.267 -2.387
H 0.403 0.737 1.608
H 1.161 1.813 -1.611
H 3.163 2.085 2.613
C -0.540 -0.412 0.232
H -1.664 -0.531 1.999
N 0.391 0.544 0.618
H -4.650 -1.789 -0.217
C -1.550 -0.882 0.978
O -3.768 -0.071 -0.785
H -2.988 0.435 -0.535
H -2.772 -2.633 1.143
H -0.418 -0.755 -0.790
B 2.760 1.326 0.873
H 2.879 -0.661 -2.205
C -3.911 -1.096 0.181
H -4.301 -0.689 1.120
O 2.473 1.579 2.178
H -2.245 -2.254 -0.497
C -2.591 -1.815 0.441

Frequencies (harmonic, cm-1): 31, 40, 58, 70, 85, 101, 150, 200, 231, 270, 274, 321, 344, 391, 410, 449, 475, 511, 538, 586, 622, 640, 666, 696, 813, 844, 876, 916, 939, 946, 983, 1008, 1024, 1032, 1046, 1091, 1105, 1131, 1173, 1210, 1223, 1229, 1262, 1299, 1306, 1318, 1346, 1365, 1378, 1395, 1432, 1445, 1459, 1476, 1500, 1521, 1680, 1720, 2918, 3000, 3031, 3082, 3100, 3133, 3140, 3153, 3155, 3236, 3582, 3787, 3826, 3856
Zero-point energy: 136.7 kcal/mol
Entropy at 298.15 K (vibrations below 60 cm^-1 counted as 60): 496.8 J/(mol K)
Rotational constants (GHz): 1.670, 0.360, 0.318